Calculated positions (Å) and forces (eV/Å, ±0.009), a distorted molecule. Atoms in the order of the SMILES, hydrogens last

COc1ccc(SC)o1:

Energy above the relaxed shape: 9.289 eV

Positions:
C1 1.256 2.954 -0.925
O2 0.390 1.594 -1.159
C3 0.445 0.832 -0.459
C4 1.482 0.179 0.496
C5 0.994 -0.973 0.827
C6 -0.182 -1.440 -0.102
S7 -0.944 -2.828 -0.338
C8 -2.433 -2.447 0.415
O9 -0.356 -0.053 -0.920
H10 0.926 3.727 -1.423
H11 2.358 2.520 -0.969
H12 1.074 3.218 0.274
H13 2.094 0.959 1.081
H14 1.441 -1.654 1.735
H15 -3.285 -3.253 0.170
H16 -2.229 -2.137 1.610
H17 -2.744 -1.455 -0.247

Forces:
C1 2.649 -6.539 7.135
O2 1.507 30.910 -20.294
C3 4.295 -25.294 19.442
C4 0.099 8.619 -1.101
C5 -3.702 -7.775 0.805
C6 5.759 5.677 2.843
S7 0.907 -2.384 -1.419
C8 -3.891 2.306 0.958
O9 -2.990 -7.387 2.017
H10 -1.646 3.241 -3.454
H11 -2.397 1.397 -0.477
H12 0.393 -0.845 -3.088
H13 -0.689 -1.879 -0.733
H14 -1.338 1.575 -2.656
H15 1.914 1.643 1.008
H16 -1.048 -0.972 -3.250
H17 0.181 -2.292 2.266